## Enthalpies of isomers (computed, isolated molecules, 298.15 K)

### C7H14O (±0.18 kcal/mol)

isomer: ΔH relative to the lowest isomer listed (kcal/mol)
- CC[C@H]1C[C@H]1CCO: 1.8
- CC[C@H]1C[C@@H]1CCO: 0.0

### C6H13N3O3S2 (±0.6 kcal/mol)

- NS(=O)(=O)[C@]12COCN[C@H]1CSCN2: 3.5
- NC[C@H]1N[C@H]2[C@H](OC[C@H]2S(N)(=O)=O)S1: 0.0

### C11H16ClNO2S (±0.3 kcal/mol)

- COC(=O)[C@]12CCC[C@@H]1N[C@H]1[C@@H](Cl)CS[C@@H]12: 22.8
- COC(=O)[C@]12CCC[C@@H]1N[C@H]1[C@@H](Cl)CS[C@H]12: 11.3
- COC(=O)[C@]12CCC[C@@H]1N[C@H]1[C@H](Cl)CS[C@H]12: 9.9
- COC(=O)[C@]12CCC[C@H]1N[C@H]1[C@H](Cl)CS[C@H]12: 0.0

### C6H16BN3O3S (±0.2 kcal/mol)

- CC(C)ON[C@]1(B(O)O[C@H](N)S)CN1: 3.8
- CC(C)ON[C@]1(B(O)O[C@@H](N)S)CN1: 0.0